Bond dissociation enthalpy by substituent, computed (gas phase, 298.15 K, machine-learned potential, ±2 kJ/mol)

| substituent | molecule | product | bond dissociation enthalpy (kJ/mol) |
| --- | --- | --- | --- |
| carboxy | O=C(O)c1cccc(C(=O)CO)c1 | O=C(CO)c1[c]ccc(C(=O)O)c1 + [H] | 471.5 |
| carbamoyl | NC(=O)c1cccc(C(=O)CO)c1 | NC(=O)c1cc[c]c(C(=O)CO)c1 + [H] | 470.1 |
| benzyl | O=C(CO)c1cccc(Cc2ccccc2)c1 | O=C(CO)c1[c]ccc(Cc2ccccc2)c1 + [H] | 470.7 |
| aminomethyl | NCc1cccc(C(=O)CO)c1 | NCc1cc[c]c(C(=O)CO)c1 + [H] | 470.0 |
| dimethylamino | CN(C)c1cccc(C(=O)CO)c1 | CN(C)c1cc[c]c(C(=O)CO)c1 + [H] | 473.7 |
| chloro | O=C(CO)c1cccc(Cl)c1 | O=C(CO)c1[c]ccc(Cl)c1 + [H] | 472.1 |
| methylthio | CSc1cccc(C(=O)CO)c1 | CSc1cc[c]c(C(=O)CO)c1 + [H] | 472.0 |
| isopropyl | CC(C)c1cccc(C(=O)CO)c1 | CC(C)c1cc[c]c(C(=O)CO)c1 + [H] | 469.7 |
| mercapto | O=C(CO)c1cccc(S)c1 | O=C(CO)c1[c]ccc(S)c1 + [H] | 472.1 |
| bromo | O=C(CO)c1cccc(Br)c1 | O=C(CO)c1[c]ccc(Br)c1 + [H] | 471.9 |
| acetamido | CC(=O)Nc1cccc(C(=O)CO)c1 | CC(=O)Nc1cc[c]c(C(=O)CO)c1 + [H] | 472.5 |
| methylsulfonyl | CS(=O)(=O)c1cccc(C(=O)CO)c1 | CS(=O)(=O)c1cc[c]c(C(=O)CO)c1 + [H] | 472.6 |

| substituent | molecule | product | bond dissociation enthalpy (kJ/mol) |
| --- | --- | --- | --- |
| mercapto | Sc1ccc2nc(-c3ccccc3)[nH]c2c1 | Sc1c[c]c2nc(-c3ccccc3)[nH]c2c1 + [H] | 479.0 |
| fluoro | Fc1ccc2nc(-c3ccccc3)[nH]c2c1 | Fc1c[c]c2nc(-c3ccccc3)[nH]c2c1 + [H] | 480.7 |
| hydroxy | Oc1ccc2nc(-c3ccccc3)[nH]c2c1 | Oc1c[c]c2nc(-c3ccccc3)[nH]c2c1 + [H] | 479.4 |
| H | c1ccc(-c2nc3ccccc3[nH]2)cc1 | [c]1cccc2[nH]c(-c3ccccc3)nc12 + [H] | 479.1 |
| methyl | Cc1ccc2nc(-c3ccccc3)[nH]c2c1 | Cc1c[c]c2nc(-c3ccccc3)[nH]c2c1 + [H] | 478.4 |
| carboxy | O=C(O)c1ccc2nc(-c3ccccc3)[nH]c2c1 | O=C(O)c1c[c]c2nc(-c3ccccc3)[nH]c2c1 + [H] | 480.7 |
| acetyl | CC(=O)c1ccc2nc(-c3ccccc3)[nH]c2c1 | CC(=O)c1c[c]c2nc(-c3ccccc3)[nH]c2c1 + [H] | 480.1 |
| cyano | N#Cc1ccc2nc(-c3ccccc3)[nH]c2c1 | N#Cc1c[c]c2nc(-c3ccccc3)[nH]c2c1 + [H] | 482.0 |
| nitro | O=[N+]([O-])c1ccc2nc(-c3ccccc3)[nH]c2c1 | O=[N+]([O-])c1c[c]c2nc(-c3ccccc3)[nH]c2c1 + [H] | 482.5 |
| vinyl | C=Cc1ccc2nc(-c3ccccc3)[nH]c2c1 | C=Cc1c[c]c2nc(-c3ccccc3)[nH]c2c1 + [H] | 478.7 |
| ethyl | CCc1ccc2nc(-c3ccccc3)[nH]c2c1 | CCc1c[c]c2nc(-c3ccccc3)[nH]c2c1 + [H] | 478.4 |
| bromo | Brc1ccc2nc(-c3ccccc3)[nH]c2c1 | Brc1c[c]c2nc(-c3ccccc3)[nH]c2c1 + [H] | 479.9 |